Isomers of C13H20ClNO3, calculated (isolated molecules, 298.15 K, machine-learned potential, ±3 kJ/mol)

isomer: enthalpy above the lowest of these (kJ/mol)
NC(=O)[C@H]1[C@H]2CCC[C@@H]2[C@H](C(=O)O)CCC[C@H]1Cl: 0.0
O=C(O)[C@H]1CN[C@@H](O[C@H]2[C@H]3CCC[C@@H]3C[C@@H]2Cl)C1: 111.5